# Computed reaction thermochemistry (gas phase, 298.15 K, machine-learned potential, ±0.04 eV)

reaction                                                                                        type                                             ΔH (eV)  ΔG (eV)
C=Cc1ccc2nc(C(=O)OC)[nH]c2c1 + O[N+](=O)[O-] -> C=Cc1cc2[nH]c(C(=O)OC)nc2cc1[N+](=O)[O-] + O    nitration of the aromatic ring with nitric acid  -1.112   -1.046
C=Cc1ccc2nc(C(C)(C)C)[nH]c2c1 + ClCl -> C=Cc1ccc2nc(C(C)(C)CCl)[nH]c2c1 + Cl                    chlorination of a saturated carbon               -1.261   -1.221
C=Cc1ccc2nc(C(F)(F)F)[nH]c2c1 + C -> C=Cc1ccc2nc(C)[nH]c2c1 + FC(F)F                            exchange of groups with methane                  -0.061   -0.160
C=Cc1ccc2nc(C(N)=O)[nH]c2c1 + Br -> NC(=O)c1nc2ccc(CCBr)cc2[nH]1                                addition of hydrogen bromide to the C=C bond     -0.645   -0.181
C=Cc1ccc2nc(C)[nH]c2c1 + O -> Cc1nc2ccc(CCO)cc2[nH]1                                            addition of water to the C=C bond                -0.331   0.158
C=Cc1ccc2nc(C3CC3)[nH]c2c1 + C=CC=C -> C1=CCC(c2ccc3nc(C4CC4)[nH]c3c2)CC1                       Diels-Alder reaction with 1,3-butadiene          -1.615   -0.961
C=Cc1ccc2nc(C=C)[nH]c2c1 + C -> C=C + C=Cc1nc2ccc(C)cc2[nH]1                                    exchange of groups with methane                  0.309    0.248
C=Cc1ccc2nc(CN)[nH]c2c1 + ClCl -> C=Cc1cc(Cl)c2nc(CN)[nH]c2c1 + Cl                              chlorination of the aromatic ring                -1.241   -1.221
C=Cc1ccc2nc(F)[nH]c2c1 + Cl -> CC(Cl)c1ccc2nc(F)[nH]c2c1                                        addition of hydrogen chloride to the C=C bond    -0.619   -0.151
C=Cc1ccc2nc(N)[nH]c2c1 + O -> CC(O)c1ccc2nc(N)[nH]c2c1                                          addition of water to the C=C bond                -0.434   0.056
C=Cc1ccc2nc(NC(C)=O)[nH]c2c1 + O[N+](=O)[O-] -> C=Cc1cc([N+](=O)[O-])c2nc(NC(C)=O)[nH]c2c1 + O  nitration of the aromatic ring with nitric acid  -1.165   -1.103
C=Cc1ccc2nc(S(C)(=O)=O)[nH]c2c1 + O -> CC(O)c1ccc2nc(S(C)(=O)=O)[nH]c2c1                        addition of water to the C=C bond                -0.420   0.072